# Electron affinities of radicals, computed (gas phase, 298.15 K, machine-learned potential, ±0.5 kcal/mol)

radical,anion,electron affinity (kcal/mol)
C#CCNC(=O)N[CH]C(=O)OC,C#CCNC(=O)N[CH-]C(=O)OC,43.2
C#CCNC(=O)N[CH]C=O,C#CCNC(=O)N[CH-]C=O,48.8
C#CCNC(=O)[N]C,C#CCNC(=O)[N-]C,57.4
C#CC[N]C(=O)NC,C#CC[N-]C(=O)NC,59.7
C#CCNC(=O)[N]CC(C)C,C#CCNC(=O)[N-]CC(C)C,60.0
C#CCNC(=O)[N]CC1CC1,C#CCNC(=O)[N-]CC1CC1,60.7
C#CC[N]C(=O)NCC(C)C,C#CC[N-]C(=O)NCC(C)C,61.1
C#CC[N]C(=O)NCC1CC1,C#CC[N-]C(=O)NCC1CC1,61.2
C#CC[N]C(=O)NCC(=O)OC,C#CC[N-]C(=O)NCC(=O)OC,62.9
C#CCNC(=O)[N]CC(=O)OC,C#CCNC(=O)[N-]CC(=O)OC,65.7
C#CC[N]C(=O)NCC=O,C#CC[N-]C(=O)NCC=O,68.3
C#CC[N]C(=O)NCC(F)(F)F,C#CC[N-]C(=O)NCC(F)(F)F,69.2
C#CCNC(=O)[N]CC=O,C#CCNC(=O)[N-]CC=O,69.7
C#CCNC(=O)[N]CC(F)(F)F,C#CCNC(=O)[N-]CC(F)(F)F,71.6
C#CC[N]C(=O)NCBr,C#CC[N-]C(=O)NCBr,76.0
[C]#CCNC(=O)NC,[C-]#CCNC(=O)NC,81.5
[C]#CCNC(=O)NCC(=O)OC,[C-]#CCNC(=O)NCC(=O)OC,82.2
[C]#CCNC(=O)NCC1CC1,[C-]#CCNC(=O)NCC1CC1,82.3
[C]#CCNC(=O)NCC(C)C,[C-]#CCNC(=O)NCC(C)C,83.8
[C]#CCNC(=O)NCC=O,[C-]#CCNC(=O)NCC=O,85.7
[C]#CCNC(=O)NCC(F)(F)F,[C-]#CCNC(=O)NCC(F)(F)F,87.2
[C]#CCNC(=O)NCBr,[C-]#CCNC(=O)NCBr,87.5